Heats of reaction (computed, gas phase, 298.15 K, ±3 kJ/mol)

{"reaction": "NCc1ccc(Cc2ccccc2)cc1 + nitric acid (O[N+](=O)[O-]) -> NCc1ccc(Cc2ccccc2)cc1[N+](=O)[O-] + water (O)", "type": "nitration of the aromatic ring with nitric acid", "delta_h_kj_per_mol": -122}
{"reaction": "NCc1ccc(Cc2ccccc2)cc1 + chlorine (ClCl) -> NCc1ccc(Cc2ccccc2)c(Cl)c1 + hydrogen chloride (Cl)", "type": "chlorination of the aromatic ring", "delta_h_kj_per_mol": -127}
{"reaction": "NCc1ccc(Cc2ccccc2)cc1 + chlorine (ClCl) -> NCc1ccc(C(Cl)c2ccccc2)cc1 + hydrogen chloride (Cl)", "type": "chlorination of a saturated carbon", "delta_h_kj_per_mol": -118}
{"reaction": "NCc1ccc(Cc2ccccc2)cc1 + chlorine (ClCl) -> NC(Cl)c1ccc(Cc2ccccc2)cc1 + hydrogen chloride (Cl)", "type": "chlorination of a saturated carbon", "delta_h_kj_per_mol": -144}
{"reaction": "NCc1ccc(Cc2ccccc2)cc1 + nitric acid (O[N+](=O)[O-]) -> NCc1ccc(Cc2cccc([N+](=O)[O-])c2)cc1 + water (O)", "type": "nitration of the aromatic ring with nitric acid", "delta_h_kj_per_mol": -129}
{"reaction": "NCc1ccc(Cc2ccccc2)cc1 + methane (C) -> methylamine (CN) + Cc1ccc(Cc2ccccc2)cc1", "type": "exchange of groups with methane", "delta_h_kj_per_mol": 17}
{"reaction": "NCc1ccc(Cc2ccccc2)cc1 + methane (C) -> Cc1ccc(CN)cc1 + toluene (Cc1ccccc1)", "type": "exchange of groups with methane", "delta_h_kj_per_mol": 11}
{"reaction": "NCc1ccc(Cc2ccccc2)cc1 + chlorine (ClCl) -> NCc1ccc(Cc2cccc(Cl)c2)cc1 + hydrogen chloride (Cl)", "type": "chlorination of the aromatic ring", "delta_h_kj_per_mol": -124}
{"reaction": "NCc1ccc(F)cc1 + methane (C) -> methylamine (CN) + Cc1ccc(F)cc1", "type": "exchange of groups with methane", "delta_h_kj_per_mol": 17}
{"reaction": "NCc1ccc(F)cc1 + nitric acid (O[N+](=O)[O-]) -> NCc1ccc(F)c([N+](=O)[O-])c1 + water (O)", "type": "nitration of the aromatic ring with nitric acid", "delta_h_kj_per_mol": -100}
{"reaction": "NCc1ccc(F)cc1 + chlorine (ClCl) -> NCc1ccc(F)cc1Cl + hydrogen chloride (Cl)", "type": "chlorination of the aromatic ring", "delta_h_kj_per_mol": -123}
{"reaction": "NCc1ccc(F)cc1 + chlorine (ClCl) -> NC(Cl)c1ccc(F)cc1 + hydrogen chloride (Cl)", "type": "chlorination of a saturated carbon", "delta_h_kj_per_mol": -141}
{"reaction": "NCc1ccc(F)cc1 + chlorine (ClCl) -> NCc1ccc(F)c(Cl)c1 + hydrogen chloride (Cl)", "type": "chlorination of the aromatic ring", "delta_h_kj_per_mol": -113}
{"reaction": "NCc1ccc(F)cc1 + nitric acid (O[N+](=O)[O-]) -> NCc1ccc(F)cc1[N+](=O)[O-] + water (O)", "type": "nitration of the aromatic ring with nitric acid", "delta_h_kj_per_mol": -115}
{"reaction": "NCc1ccc(OS(=O)(=O)O)cc1 + chlorine (ClCl) -> NC(Cl)c1ccc(OS(=O)(=O)O)cc1 + hydrogen chloride (Cl)", "type": "chlorination of a saturated carbon", "delta_h_kj_per_mol": -141}
{"reaction": "NCc1ccc(OS(=O)(=O)O)cc1 + methane (C) -> methylamine (CN) + Cc1ccc(OS(=O)(=O)O)cc1", "type": "exchange of groups with methane", "delta_h_kj_per_mol": 17}
{"reaction": "NCc1ccc(OS(=O)(=O)O)cc1 + chlorine (ClCl) -> NCc1ccc(OS(=O)(=O)O)c(Cl)c1 + hydrogen chloride (Cl)", "type": "chlorination of the aromatic ring", "delta_h_kj_per_mol": -119}
{"reaction": "NCc1ccc(OS(=O)(=O)O)cc1 + chlorine (ClCl) -> NCc1ccc(OS(=O)(=O)O)cc1Cl + hydrogen chloride (Cl)", "type": "chlorination of the aromatic ring", "delta_h_kj_per_mol": -120}
{"reaction": "NCc1ccc(OS(=O)(=O)O)cc1 + nitric acid (O[N+](=O)[O-]) -> NCc1ccc(OS(=O)(=O)O)cc1[N+](=O)[O-] + water (O)", "type": "nitration of the aromatic ring with nitric acid", "delta_h_kj_per_mol": -108}
{"reaction": "NCc1ccc(OS(=O)(=O)O)cc1 + water (O) -> NCc1ccc(O)cc1 + O=S(=O)(O)O", "type": "hydrolysis of the sulfonate or sulfate", "delta_h_kj_per_mol": -1}
{"reaction": "NCc1ccc(OS(=O)(=O)O)cc1 + nitric acid (O[N+](=O)[O-]) -> NCc1ccc(OS(=O)(=O)O)c([N+](=O)[O-])c1 + water (O)", "type": "nitration of the aromatic ring with nitric acid", "delta_h_kj_per_mol": -117}
{"reaction": "NCc1ccc(S)cc1 + methane (C) -> methylamine (CN) + Cc1ccc(S)cc1", "type": "exchange of groups with methane", "delta_h_kj_per_mol": 17}
{"reaction": "NCc1ccc(S)cc1 + chlorine (ClCl) -> NC(Cl)c1ccc(S)cc1 + hydrogen chloride (Cl)", "type": "chlorination of a saturated carbon", "delta_h_kj_per_mol": -143}
{"reaction": "NCc1ccc(S)cc1 + chlorine (ClCl) -> NCc1ccc(S)c(Cl)c1 + hydrogen chloride (Cl)", "type": "chlorination of the aromatic ring", "delta_h_kj_per_mol": -124}
{"reaction": "NCc1ccc(S)cc1 + nitric acid (O[N+](=O)[O-]) -> NCc1ccc(S)c([N+](=O)[O-])c1 + water (O)", "type": "nitration of the aromatic ring with nitric acid", "delta_h_kj_per_mol": -117}
{"reaction": "NCc1ccc(S)cc1 + chlorine (ClCl) -> NCc1ccc(S)cc1Cl + hydrogen chloride (Cl)", "type": "chlorination of the aromatic ring", "delta_h_kj_per_mol": -125}
{"reaction": "NCc1ccc(S)cc1 + nitric acid (O[N+](=O)[O-]) -> NCc1ccc(S)cc1[N+](=O)[O-] + water (O)", "type": "nitration of the aromatic ring with nitric acid", "delta_h_kj_per_mol": -119}
{"reaction": "NCc1ccc([N+](=O)[O-])cc1 + 3 hydrogen ([H][H]) -> NCc1ccc(N)cc1 + 2 water (O)", "type": "reduction of the nitro group with hydrogen", "delta_h_kj_per_mol": -453}
{"reaction": "NCc1ccc([N+](=O)[O-])cc1 + chlorine (ClCl) -> NCc1ccc([N+](=O)[O-])c(Cl)c1 + hydrogen chloride (Cl)", "type": "chlorination of the aromatic ring", "delta_h_kj_per_mol": -94}
{"reaction": "NCc1ccc([N+](=O)[O-])cc1 + chlorine (ClCl) -> NCc1ccc([N+](=O)[O-])cc1Cl + hydrogen chloride (Cl)", "type": "chlorination of the aromatic ring", "delta_h_kj_per_mol": -119}
{"reaction": "NCc1ccc([N+](=O)[O-])cc1 + nitric acid (O[N+](=O)[O-]) -> NCc1ccc([N+](=O)[O-])cc1[N+](=O)[O-] + water (O)", "type": "nitration of the aromatic ring with nitric acid", "delta_h_kj_per_mol": -108}
{"reaction": "NCc1ccc([N+](=O)[O-])cc1 + nitric acid (O[N+](=O)[O-]) -> NCc1ccc([N+](=O)[O-])c([N+](=O)[O-])c1 + water (O)", "type": "nitration of the aromatic ring with nitric acid", "delta_h_kj_per_mol": -82}
{"reaction": "NCc1ccc([N+](=O)[O-])cc1 + chlorine (ClCl) -> NC(Cl)c1ccc([N+](=O)[O-])cc1 + hydrogen chloride (Cl)", "type": "chlorination of a saturated carbon", "delta_h_kj_per_mol": -138}
{"reaction": "NCc1ccc([N+](=O)[O-])cc1 + methane (C) -> methylamine (CN) + Cc1ccc([N+](=O)[O-])cc1", "type": "exchange of groups with methane", "delta_h_kj_per_mol": 17}
{"reaction": "Nc1ccc(-c2ccc(-c3ccco3)cc2)cc1 + nitric acid (O[N+](=O)[O-]) -> Nc1ccc(-c2ccc(-c3cc([N+](=O)[O-])co3)cc2)cc1 + water (O)", "type": "nitration of the aromatic ring with nitric acid", "delta_h_kj_per_mol": -116}
{"reaction": "Nc1ccc(-c2ccc(-c3ccco3)cc2)cc1 + nitric acid (O[N+](=O)[O-]) -> Nc1ccc(-c2ccc(-c3occc3[N+](=O)[O-])cc2)cc1 + water (O)", "type": "nitration of the aromatic ring with nitric acid", "delta_h_kj_per_mol": -106}
{"reaction": "Nc1ccc(-c2ccc(-c3ccco3)cc2)cc1 + chlorine (ClCl) -> Nc1ccc(-c2ccc(-c3ccco3)cc2)c(Cl)c1 + hydrogen chloride (Cl)", "type": "chlorination of the aromatic ring", "delta_h_kj_per_mol": -116}
{"reaction": "Nc1ccc(-c2ccc(-c3ccco3)cc2)cc1 + chlorine (ClCl) -> Nc1ccc(-c2ccc(-c3ccco3)cc2)cc1Cl + hydrogen chloride (Cl)", "type": "chlorination of the aromatic ring", "delta_h_kj_per_mol": -128}